## Proton affinities (calculated, gas phase, 298.15 K, ±0.02 eV)

### OC1CCC(S)CC1O

| ion formed | atom | proton affinity (eV) |
| --- | --- | --- |
| OC1CCC(S)CC1[OH2+] | O | 8.901 |
| OC1CC(S)CCC1[OH2+] | O | 8.482 |

### OC1CCCC1C(F)F

| ion formed | atom | proton affinity (eV) |
| --- | --- | --- |
| [OH2+]C1CCCC1C(F)F | O | 8.349 |

### OC1CCCCCC1

| ion formed | atom | proton affinity (eV) |
| --- | --- | --- |
| [OH2+]C1CCCCCC1 | O | 8.415 |

### OC1CCCCCCC1

| ion formed | atom | proton affinity (eV) |
| --- | --- | --- |
| [OH2+]C1CCCCCCC1 | O | 8.466 |